Conformers, calculated (isolated molecules, atoms numbered as in the SMILES, hydrogens last, machine-learned potential, ±0.004 eV)

**O=C(NCn1ccc(/C=C\c2cccc(Br)c2)c1)C1CCC1**

| conformer | shape | energy above the lowest (eV) |
| --- | --- | --- |
| 1 | O1-C2-N3-C4 10°; C2-N3-C4-N5 86°; N3-C4-N5-C6 -80°; C7-C8-C9-C10 146°; C9-C10-C11-C12 137° | 0.000 |
| 2 | O1-C2-N3-C4 17°; C2-N3-C4-N5 84°; N3-C4-N5-C6 101°; C7-C8-C9-C10 177°; C9-C10-C11-C12 114° | 0.115 |
| 3 | O1-C2-N3-C4 12°; C2-N3-C4-N5 81°; N3-C4-N5-C6 -83°; C7-C8-C9-C10 -166°; C9-C10-C11-C12 -133° | 0.125 |
| 4 | O1-C2-N3-C4 -8°; C2-N3-C4-N5 -87°; N3-C4-N5-C6 78°; C7-C8-C9-C10 167°; C9-C10-C11-C12 -64° | 0.127 |
| 5 | O1-C2-N3-C4 6°; C2-N3-C4-N5 88°; N3-C4-N5-C6 -78°; C7-C8-C9-C10 18°; C9-C10-C11-C12 45° | 0.128 |

**O=C(NCn1ccc(F)n1)Nc1nncs1**

| conformer | shape | energy above the lowest (eV) |
| --- | --- | --- |
| 1 | O1-C2-N3-C4 6°; C2-N3-C4-N5 80°; N3-C4-N5-C6 -87°; O1-C2-N11-C12 -178°; C2-N11-C12-N13 -1°; hydrogen bond N3-H···N13 1.95 Å | 0.000 |
| 2 | O1-C2-N3-C4 4°; C2-N3-C4-N5 81°; N3-C4-N5-C6 -85°; O1-C2-N11-C12 -179°; C2-N11-C12-N13 0°; hydrogen bond N3-H···N13 1.95 Å | 0.000 |
| 3 | O1-C2-N3-C4 13°; C2-N3-C4-N5 78°; N3-C4-N5-C6 -91°; O1-C2-N11-C12 0°; C2-N11-C12-N13 179° | 0.028 |
| 4 | O1-C2-N3-C4 14°; C2-N3-C4-N5 76°; N3-C4-N5-C6 -93°; O1-C2-N11-C12 -1°; C2-N11-C12-N13 -180° | 0.029 |
| 5 | O1-C2-N3-C4 157°; C2-N3-C4-N5 92°; N3-C4-N5-C6 97°; O1-C2-N11-C12 -2°; C2-N11-C12-N13 178°; hydrogen bond N11-H···N10 2.02 Å | 0.086 |